Vibrations of CN[C@@H]1[C@@H](Cl)[C@H](C#N)S[C@@]1(F)NN, C6H10ClFN4S (calculated, isolated molecules, harmonic)

Harmonic vibrations (cm^-1): 45, 51, 95, 107, 124, 150, 182, 203, 213, 222, 301, 312, 319, 333, 345, 408, 429, 448, 456, 486, 577, 656, 730, 763, 780, 807, 836, 881, 956, 979, 1023, 1075, 1088, 1138, 1140, 1161, 1173, 1185, 1212, 1251, 1276, 1297, 1329, 1346, 1374, 1388, 1466, 1481, 1504, 1507, 1535, 1676, 2295, 3033, 3071, 3080, 3102, 3113, 3127, 3477, 3491, 3556, 3606
Zero-point energy: 459 kJ/mol
Entropy at 298.15 K (vibrations below 60 cm^-1 counted as 60): 492.4 J/(mol K)
Rotational constants (GHz): 0.748, 0.586, 0.366